Reaction enthalpies from bond strengths (calculated, gas phase, 298.15 K, bond dissociation enthalpies in kJ/mol, ±2 kJ/mol):

C#CC=CC(C)(C)C + S -> C#CS + C=CC(C)(C)C
Broken: C-C in C#CC=CC(C)(C)C 577.7, S-H in S 380.5
Formed: C-S in C#CS 449.8, C-H in C=CC(C)(C)C 462.7
ΔH = 958.2 - 912.5 = 45.7 kJ/mol

C#CC=CC1CC1 + OO -> C#CC=CC1CC1O + O
Broken: C-H in C#CC=CC1CC1 459.5, O-O in OO 209.5
Formed: C-O in C#CC=CC1CC1O 426.9, H-O in O 496.4
ΔH = 669.0 - 923.3 = -254.3 kJ/mol

C#CC=CCC#C + BrBr -> C#CC=CCBr + C#CBr
Broken: C-C in C#CC=CCC#C 443.4, Br-Br in BrBr 192.5
Formed: C-Br in C#CC=CCBr 218.0, C-Br in C#CBr 398.6
ΔH = 635.9 - 616.6 = 19.3 kJ/mol

C#CC=CCCl + OO -> OC#CC=CCCl + O
Broken: C-H in C#CC=CCCl 549.1, O-O in OO 209.5
Formed: C-O in OC#CC=CCCl 500.7, H-O in O 496.4
ΔH = 758.6 - 997.1 = -238.5 kJ/mol

C#CC=CS + C -> C#CC=CC + S
Broken: C-S in C#CC=CS 381.3, C-H in C 438.0
Formed: C-C in C#CC=CC 437.4, S-H in S 380.5
ΔH = 819.3 - 817.9 = 1.4 kJ/mol

C#CCC=CBr + N -> NC=CBr + C#CC
Broken: C-C in C#CCC=CBr 370.1, N-H in N 448.6
Formed: C-N in NC=CBr 433.5, C-H in C#CC 382.9
ΔH = 818.7 - 816.4 = 2.3 kJ/mol

C#CCC=CC + ClCl -> Cl + C#CC(Cl)C=CC
Broken: H-C in C#CCC=CC 327.5, Cl-Cl in ClCl 242.0
Formed: H-Cl in Cl 431.1, C-Cl in C#CC(Cl)C=CC 248.2
ΔH = 569.5 - 679.3 = -109.8 kJ/mol

C#CCC=CC(=O)O + C -> CCC=CC(=O)O + C#C
Broken: C-C in C#CCC=CC(=O)O 452.6, C-H in C 438.0
Formed: C-C in CCC=CC(=O)O 308.0, C-H in C#C 557.2
ΔH = 890.6 - 865.2 = 25.4 kJ/mol